# Torsional profiles (computed, isolated molecules, the rest relaxed at each angle, atoms numbered as in the SMILES, hydrogens last, from a machine-learned potential, ±0.4 kJ/mol)

## CC[N+](C)(C)[O-]

C1-C2-N3-C4 angle (degrees)	relative energy (kJ/mol)
-150	8
-120	20
-90	7
-60	0
-30	13
0	27
30	13
60	0
90	7
120	20
150	8
180	0

## ClC[C@@H]1COCO1

Cl1-C2-C3-C4 angle (degrees)	relative energy (kJ/mol)
-150	12
-120	19
-90	7
-60	0
-30	15
0	22
30	11
60	3
90	16
120	35
150	20
180	6

## CCc1ccnc(O)c1

C1-C2-C3-C4 angle (degrees)	relative energy (kJ/mol)
-150	3
-120	2
-90	0
-60	1
-30	3
0	3
30	3
60	1
90	0
120	2
150	3
180	2

## CC#C[C@@](C)(O)C#N

C3-C4-O6-H15 angle (degrees)	relative energy (kJ/mol)
-150	10
-120	14
-90	11
-60	8
-30	7
0	5
30	1
60	0
90	6
120	11
150	10
180	8

## C1CCC([C@@H]2CO2)CC1

C3-C4-C5-C6 angle (degrees)	relative energy (kJ/mol)
-150	10
-120	6
-90	10
-60	17
-30	22
0	8
30	5
60	6
90	9
120	3
150	0
180	8

## O=C1CC[C@@H](CF)N1

C4-C5-C6-F7 angle (degrees)	relative energy (kJ/mol)
-150	9
-120	18
-90	11
-60	6
-30	16
0	24
30	13
60	7
90	19
120	26
150	10
180	0